Computed deprotonation enthalpies of O=C(O)COC(=O)NCO (isolated molecules, 298.15 K, ±2 kJ/mol)

| ion formed | atom | deprotonation enthalpy (kJ/mol) |
| --- | --- | --- |
| O=C([O-])COC(=O)NCO | O | 1362.9 |
| O=C(O)COC(=O)[N-]CO | N | 1411.6 |
| O=C(O)COC(=O)NC[O-] | O | 1475.0 |
| O=C(O)[CH-]OC(=O)NCO | C | 1480.7 |